# Computed electron affinities of radicals (isolated molecules, 298.15 K, machine-learned potential, ±0.5 kcal/mol)

radical: anion, electron affinity (kcal/mol)
[CH2]S(=O)(=O)c1cccnc1P(=O)(O)O: [CH2-]S(=O)(=O)c1cccnc1P(=O)(O)O, 68.5
CS(=O)(=O)c1cccnc1P([O])(=O)O: CS(=O)(=O)c1cccnc1P(=O)([O-])O, 107.9
[CH2]S(=O)(=O)c1cccnc1S(C)(=O)=O: [CH2-]S(=O)(=O)c1cccnc1S(C)(=O)=O, 64.4
[CH2]S(=O)(=O)c1ncccc1S(C)(=O)=O: [CH2-]S(=O)(=O)c1ncccc1S(C)(=O)=O, 62.5
[CH2]S(=O)(=O)c1ncccc1CO: [CH2-]S(=O)(=O)c1ncccc1CO, 61.1
CS(=O)(=O)c1ncccc1C[O]: CS(=O)(=O)c1ncccc1C[O-], 60.9
[CH2]S(=O)(=O)c1ncccc1[N+](=O)[O-]: [CH2-]S(=O)(=O)c1ncccc1[N+](=O)[O-], 63.8
[CH2]S(=O)c1ccccn1: [CH2-]S(=O)c1ccccn1, 42.6
[CH2]S(=O)c1cccnc1: [CH2-]S(=O)c1cccnc1, 50.7
[CH2]S(=O)c1cccnc1F: [CH2-]S(=O)c1cccnc1F, 50.3
[CH2]S(=O)c1ncccc1-c1cccs1: [CH2-]S(=O)c1ncccc1-c1cccs1, 47.4
[CH2]S(=O)c1ncccc1F: [CH2-]S(=O)c1ncccc1F, 47.4
CSc1cccnc1C([O])=O: CSc1cccnc1C(=O)[O-], 81.1